Heats of reaction, calculated (isolated molecules, 298.15 K, ±2 to 5 kJ/mol):

reaction	heat of reaction (kJ/mol)
CC(=O)NC=CN(C)Cc1ccc(C)cc1 + nitric acid (O[N+](=O)[O-]) → CC(=O)NC=CN(C)Cc1ccc(C)cc1[N+](=O)[O-] + water (O)	-111.7
CC(=O)NC=CN(C)Cc1ccc(C)cc1 + chlorine (ClCl) → CC(=O)NC=CN(C)Cc1ccc(C)cc1Cl + hydrogen chloride (Cl)	-127.6
NCc1c[nH]c(C=O)n1 + methanol (CO) → COC(O)c1nc(CN)c[nH]1	-35.9
NCc1c[nH]c(C=O)n1 + hydrogen cyanide (C#N) → N#CC(O)c1nc(CN)c[nH]1	-34.5
Sc1cccc(-c2ccccc2)n1 + chlorine (ClCl) → Sc1cccc(-c2ccccc2Cl)n1 + hydrogen chloride (Cl)	-113.0
Sc1cccc(-c2ccccc2)n1 + nitric acid (O[N+](=O)[O-]) → O=[N+]([O-])c1ccc(-c2cccc(S)n2)cc1 + water (O)	-127.7
Cc1c(O)nnc(S(N)(=O)=O)c1NC(=O)N(C)c1nscc1Cl + water (O) → CN(C(=O)O)c1nscc1Cl + Cc1c(O)nnc(S(N)(=O)=O)c1N	-5.4
Cc1c(O)nnc(S(N)(=O)=O)c1NC(=O)N(C)c1nscc1Cl + chlorine (ClCl) → Cc1c(O)nnc(S(N)(=O)=O)c1NC(=O)N(C)c1nsc(Cl)c1Cl + hydrogen chloride (Cl)	-80.3
N#CC1CC=CC(=O)C1 + water (O) → NC(=O)C1CC=CC(=O)C1	-77.9
N#CC1CC=CC(=O)C1 + hydrogen ([H][H]) → N#CC1CC=CC(O)C1	-53.1
NC(Br)C(=O)OCc1ccccc1 + chlorine (ClCl) → NC(Br)C(=O)OCc1ccccc1Cl + hydrogen chloride (Cl)	-120.8
NC(Br)C(=O)OCc1ccccc1 + methane (C) → COC(=O)C(N)Br + toluene (Cc1ccccc1)	17.0
CC(C)(C)c1cccc(C=CCC=O)c1 + hydrogen ([H][H]) → CC(C)(C)c1cccc(CCCC=O)c1	-116.1
CC(C)(C)c1cccc(C=CCC=O)c1 + chlorine (ClCl) → CC(C)(C)c1ccc(Cl)c(C=CCC=O)c1 + hydrogen chloride (Cl)	-123.8
C=COC(C=CCc1ccccc1)c1ccco1 + water (O) → CC(O)OC(C=CCc1ccccc1)c1ccco1	-72.9
C=COC(C=CCc1ccccc1)c1ccco1 + hydrogen ([H][H]) → C=COC(CCCc1ccccc1)c1ccco1	-124.9
CS(=O)(=O)CS(N)(=O)=O + chlorine (ClCl) → NS(=O)(=O)CS(=O)(=O)CCl + hydrogen chloride (Cl)	-89.6
CS(=O)(=O)CS(N)(=O)=O + chlorine (ClCl) → CS(=O)(=O)C(Cl)S(N)(=O)=O + hydrogen chloride (Cl)	-88.1
CCCC=Cc1cccc(C(C)(C)C)c1 + nitric acid (O[N+](=O)[O-]) → CCCC=Cc1ccc([N+](=O)[O-])c(C(C)(C)C)c1 + water (O)	-101.5
CCCC=Cc1cccc(C(C)(C)C)c1 + bromine (BrBr) → CCCC(Br)C(Br)c1cccc(C(C)(C)C)c1	-113.4
C=C(C)CSC + chlorine (ClCl) → C=C(C)CSCCl + hydrogen chloride (Cl)	-118.9
C=C(C)CSC + 1,3-butadiene (C=CC=C) → CSCC1(C)CC=CCC1	-155.9
O=C(CCc1ccccc1)Nc1ccccc1 + chlorine (ClCl) → O=C(CCc1ccccc1)Nc1cccc(Cl)c1 + hydrogen chloride (Cl)	-124.5
O=C(CCc1ccccc1)Nc1ccccc1 + nitric acid (O[N+](=O)[O-]) → O=C(CCc1ccccc1)Nc1cccc([N+](=O)[O-])c1 + water (O)	-131.8